Reaction enthalpies from bond strengths, computed (gas phase, 298.15 K, bond dissociation enthalpies in kcal/mol, machine-learned potential, ±0.5 kcal/mol):

O=C(O)c1cscc1C(=O)O + N → Nc1cscc1C(=O)O + O=CO: ΔH 4.8 kcal/mol
  broken: C-C in O=C(O)c1cscc1C(=O)O 104.8, N-H in N 107.2
  formed: C-N in Nc1cscc1C(=O)O 108.8, C-H in O=CO 98.4

O=Cc1cscc1Br + ClCl → O=Cc1c(Br)csc1Cl + Cl: ΔH -22.6 kcal/mol
  broken: C-H in O=Cc1cscc1Br 119.5, Cl-Cl in ClCl 57.8
  formed: C-Cl in O=Cc1c(Br)csc1Cl 96.9, H-Cl in Cl 103.0

O=Cc1cscc1C(=O)O + F → O=Cc1cscc1F + O=CO: ΔH 22.1 kcal/mol
  broken: C-C in O=Cc1cscc1C(=O)O 109.1, F-H in F 136.3
  formed: C-F in O=Cc1cscc1F 124.9, C-H in O=CO 98.4